Electron affinities of radicals (calculated, gas phase, 298.15 K, ±3 kJ/mol)

radical: anion; electron affinity (kJ/mol)
COC(=O)[CH]NC(=O)c1cccc(C(=O)OC)c1: COC(=O)[CH-]NC(=O)c1cccc(C(=O)OC)c1; 184
COC(=O)C[N]C(=O)c1cccc(C(=O)OC)c1: COC(=O)C[N-]C(=O)c1cccc(C(=O)OC)c1; 329